**Deprotonation enthalpies of CS(=O)(=O)CC(Br)C(F)F, calculated (isolated molecules, 298.15 K, from a machine-learned potential, ±0.5 kcal/mol)**

| ion formed | atom | deprotonation enthalpy (kcal/mol) |
| --- | --- | --- |
| [CH2-]S(=O)(=O)CC(Br)C(F)F | C | 352.4 |